# Calculated heats of reaction (gas phase, 298.15 K, ±0.02 to 0.05 eV)

| reaction | type | ΔH (eV) | ΔG (eV) |
| --- | --- | --- | --- |
| Cc1cc(Cc2ccccc2)cc(C(C)(C)C)c1 + chlorine, ClCl → Cc1cc(Cc2ccccc2)cc(C(C)(C)CCl)c1 + hydrogen chloride, Cl | chlorination of a saturated carbon | -1.253 | -1.214 |
| Cc1cc(Cc2ccccc2)cc(C(C)(C)C)c1 + methane, C → isobutane, CC(C)C + Cc1cc(C)cc(Cc2ccccc2)c1 | exchange of groups with methane | 0.142 | 0.005 |
| Cc1cc(Cc2ccccc2)cc(C(C)(C)C)c1 + chlorine, ClCl → Cc1cc(C(C)(C)C)cc(Cc2ccccc2)c1Cl + hydrogen chloride, Cl | chlorination of the aromatic ring | -1.351 | -1.297 |
| Cc1cc(Cc2ccccc2)cc(C(C)(C)C)c1 + chlorine, ClCl → Cc1cc(Cc2cccc(Cl)c2)cc(C(C)(C)C)c1 + hydrogen chloride, Cl | chlorination of the aromatic ring | -1.287 | -1.249 |
| Cc1cc(Cc2ccccc2)cc(C(C)(C)C)c1 + nitric acid, O[N+](=O)[O-] → Cc1cc(Cc2ccc([N+](=O)[O-])cc2)cc(C(C)(C)C)c1 + water, O | nitration of the aromatic ring with nitric acid | -1.352 | -1.276 |
| Cc1cc(Cc2ccccc2)cc(C(C)(C)C)c1 + nitric acid, O[N+](=O)[O-] → Cc1cc(Cc2ccccc2)c([N+](=O)[O-])c(C(C)(C)C)c1 + water, O | nitration of the aromatic ring with nitric acid | -1.050 | -0.974 |
| Cc1cc(Cc2ccccc2)cc(C(C)(C)C)c1 + chlorine, ClCl → CC(C)(C)c1cc(CCl)cc(Cc2ccccc2)c1 + hydrogen chloride, Cl | chlorination of a saturated carbon | -1.201 | -1.145 |
| COC(=S)CCF + methane, C → CCF + COC(C)=S | exchange of groups with methane | 0.048 | -0.057 |
| COC(=S)CCF + chlorine, ClCl → COC(=S)C(Cl)CF + hydrogen chloride, Cl | chlorination of a saturated carbon | -1.121 | -1.097 |
| COC(=S)CCF + methane, C → CCC(=S)OC + fluoromethane, CF | exchange of groups with methane | 0.224 | 0.160 |
| COC(=S)CCF + chlorine, ClCl → COC(=S)CC(F)Cl + hydrogen chloride, Cl | chlorination of a saturated carbon | -1.334 | -1.303 |
| N#Cc1conn1 + chlorine, ClCl → N#Cc1nnoc1Cl + hydrogen chloride, Cl | chlorination of the aromatic ring | -1.020 | -1.004 |
| N#Cc1conn1 + nitric acid, O[N+](=O)[O-] → N#Cc1nnoc1[N+](=O)[O-] + water, O | nitration of the aromatic ring with nitric acid | -0.546 | -0.498 |
| N#Cc1conn1 + water, O → NC(=O)c1conn1 | addition of water to the C≡N bond | -1.071 | -0.587 |
| N#Cc1conn1 + methane, C → hydrogen cyanide, C#N + Cc1conn1 | exchange of groups with methane | 0.062 | 0.032 |